Computed bonds broken and formed (isolated molecules, 298.15 K, bond dissociation enthalpies in kJ/mol, machine-learned potential, ±2 kJ/mol):

CCCC(=O)C(O)C(C)C + S → CCCS + CC(C)C(O)C=O; broken C-C in CCCC(=O)C(O)C(C)C 363.1, S-H in S 380.5; formed C-S in CCCS 312.7, C-H in CC(C)C(O)C=O 382.3; ΔH 743.6 - 695.0 = 48.6 kJ/mol